**Bond lengths and angles (computed, isolated molecules, atoms numbered as in the SMILES, hydrogens last)**

C=C[C@@H](C[C@@H](C=C)C(=O)OC)C(F)(F)F

bond	length (Å)
C1=C2	1.331
C2-C3	1.500
C3-C4	1.533
C4-C5	1.527
C5-C6	1.505
C6=C7	1.331
C5-C8	1.516
C8=O9	1.206
C8-O10	1.339
O10-C11	1.433
C3-C12	1.515
C12-F13	1.342
C12-F14	1.337
C12-F15	1.338

angle	value (degrees)
C1-C2-C3	123.6
C2-C3-C4	112.1
C2-C3-C12	110.1
C4-C3-C12	109.9
C3-C4-C5	112.9
C4-C5-C6	110.4
C4-C5-C8	110.7
C6-C5-C8	107.8
C5-C6-C7	124.0
C5-C8-O9	124.8
C5-C8-O10	111.5
O9-C8-O10	123.7
C8-O10-C11	114.4
C3-C12-F13	111.9

Cc1ccc(S)cc1P(C)C

bond	length (Å)
C1-C2	1.504
C2:C3	1.393
C3:C4	1.389
C4:C5	1.390
C5-S6	1.765
C5:C7	1.394
C7:C8	1.396
C8-P9	1.833
P9-C10	1.842
P9-C11	1.833
C8:C2	1.409

angle	value (degrees)
C1-C2-C3	119.3
C1-C2-C8	122.0
C3-C2-C8	118.6
C2-C3-C4	122.0
C3-C4-C5	119.4
C4-C5-S6	123.0
C4-C5-C7	119.4
S6-C5-C7	117.6
C5-C7-C8	121.4
C7-C8-P9	121.8
C7-C8-C2	119.1
P9-C8-C2	119.0
C8-P9-C10	100.1
C8-P9-C11	102.3